Calculated reaction energies (gas phase, 298.15 K, from a machine-learned potential, ±0.7 kcal/mol)

reaction: reaction enthalpy (kcal/mol)
CCC1CCCC(SC)N1 -> C=CC1CCCC(SC)N1 + [H][H]: 30.1
CSC1CCCC(C2CC=CCC2)N1 -> C=CC1CCCC(SC)N1 + C=CC=C: 37.1
CSC1CCCC(C(C)Cl)N1 -> C=CC1CCCC(SC)N1 + Cl: 17.6
C=CC1CCCC(S(C)=O)N1 + O -> C=CC1CCCC(SC)N1 + OO: 51.5
CC(C)(C)N1CCC(C(=O)O)CC1=O + N -> CC(C)(C)N1CCC(C(N)=O)CC1=O + O: -1.9
CC + CC(C)N1CCC(C(N)=O)CC1=O -> CC(C)(C)N1CCC(C(N)=O)CC1=O + C: -1.0
CC(C)(CCl)N1CCC(C(N)=O)CC1=O + Cl -> CC(C)(C)N1CCC(C(N)=O)CC1=O + ClCl: 29.4
CC(C)(C)N1C(=O)CC(C(N)=O)CC1Cl + Cl -> CC(C)(C)N1CCC(C(N)=O)CC1=O + ClCl: 33.6
C[Si](C)(C)C(Cl)C(=O)C(=O)CC(N)=O + Cl -> C[Si](C)(C)CC(=O)C(=O)CC(N)=O + ClCl: 24.6
C[Si](C)(C)CC(O)(C#N)C(=O)CC(N)=O -> C[Si](C)(C)CC(=O)C(=O)CC(N)=O + C#N: 8.9
CC(=O)C(=O)CC(N)=O + C[Si](C)(C)C -> C[Si](C)(C)CC(=O)C(=O)CC(N)=O + C: -6.0
CN=C(CC(N)=O)C(=O)C[Si](C)(C)C + O -> C[Si](C)(C)CC(=O)C(=O)CC(N)=O + CN: 6.1
CBr + CC(Cl)=C=O -> O=C=C(Cl)CBr + C: -2.2
O=C=C(Cl)CCl + Br -> O=C=C(Cl)CBr + Cl: -2.6
CCBr + O=C=CCl -> O=C=C(Cl)CBr + C: -3.3
NCC(Cl)=C=O + Br -> O=C=C(Cl)CBr + N: -2.6
CC1(NO)CNC(Cl)C1F + Cl -> CC1(NO)CNCC1F + ClCl: 32.9
ONC1(CCl)CNCC1F + Cl -> CC1(NO)CNCC1F + ClCl: 28.4
C#C + Cc1nc(N)cc(C(N)=O)n1 -> C#Cc1nc(N)cc(C(N)=O)n1 + C: -2.0
C#Cc1nc(N)c(Cl)c(C(N)=O)n1 + Cl -> C#Cc1nc(N)cc(C(N)=O)n1 + ClCl: 23.9
C#Cc1nc(N)c([N+](=O)[O-])c(C(N)=O)n1 + O -> C#Cc1nc(N)cc(C(N)=O)n1 + O[N+](=O)[O-]: 20.1
C=Cc1nc(N)cc(C(N)=O)n1 -> C#Cc1nc(N)cc(C(N)=O)n1 + [H][H]: 46.3
O=c1cc([SiH3])c([N+](=O)[O-])c[nH]1 + O -> O=c1cc([SiH3])cc[nH]1 + O[N+](=O)[O-]: 31.3
O=c1cc([SiH3])c(Cl)c[nH]1 + Cl -> O=c1cc([SiH3])cc[nH]1 + ClCl: 27.2
O=c1cc([SiH3])cc([N+](=O)[O-])[nH]1 + O -> O=c1cc([SiH3])cc[nH]1 + O[N+](=O)[O-]: 27.3
O=c1[nH]ccc([SiH3])c1Cl + Cl -> O=c1cc([SiH3])cc[nH]1 + ClCl: 28.4